## Reaction thermochemistry, computed (gas phase, 298.15 K, ±3 kJ/mol)

{"reaction": "CCS(=O)(=O)NCN + chlorine, ClCl -> CC(Cl)S(=O)(=O)NCN + hydrogen chloride, Cl", "delta_h_kj_per_mol": -105, "delta_g_kj_per_mol": -103, "log10_k": 18.0}
{"reaction": "CCS(=O)(=O)NCN + chlorine, ClCl -> NCNS(=O)(=O)CCCl + hydrogen chloride, Cl", "delta_h_kj_per_mol": -102, "delta_g_kj_per_mol": -100, "log10_k": 17.5}
{"reaction": "Nc1cocc1F + nitric acid, O[N+](=O)[O-] -> Nc1coc([N+](=O)[O-])c1F + water, O", "delta_h_kj_per_mol": -98, "delta_g_kj_per_mol": -93, "log10_k": 16.2}
{"reaction": "Nc1cocc1F + nitric acid, O[N+](=O)[O-] -> Nc1c(F)coc1[N+](=O)[O-] + water, O", "delta_h_kj_per_mol": -131, "delta_g_kj_per_mol": -123, "log10_k": 21.6}
{"reaction": "O=c1cc(-c2ccc([N+](=O)[O-])cc2)cc[nH]1 + chlorine, ClCl -> O=c1[nH]ccc(-c2ccc([N+](=O)[O-])cc2)c1Cl + hydrogen chloride, Cl", "delta_h_kj_per_mol": -104, "delta_g_kj_per_mol": -102, "log10_k": 17.9}
{"reaction": "O=c1cc(-c2ccc([N+](=O)[O-])cc2)cc[nH]1 + chlorine, ClCl -> O=c1cc(-c2ccc([N+](=O)[O-])cc2Cl)cc[nH]1 + hydrogen chloride, Cl", "delta_h_kj_per_mol": -110, "delta_g_kj_per_mol": -107, "log10_k": 18.7}
{"reaction": "N#Cc1cccc2cc(C(N)=O)[nH]c12 + nitric acid, O[N+](=O)[O-] -> N#Cc1ccc([N+](=O)[O-])c2cc(C(N)=O)[nH]c12 + water, O", "delta_h_kj_per_mol": -121, "delta_g_kj_per_mol": -114, "log10_k": 20.0}
{"reaction": "N#Cc1cccc2cc(C(N)=O)[nH]c12 + nitric acid, O[N+](=O)[O-] -> N#Cc1c([N+](=O)[O-])ccc2cc(C(N)=O)[nH]c12 + water, O", "delta_h_kj_per_mol": -104, "delta_g_kj_per_mol": -97, "log10_k": 16.9}
{"reaction": "N#CCNS(=O)(=O)c1cccc(C(N)=O)c1 + chlorine, ClCl -> N#CCNS(=O)(=O)c1cc(Cl)cc(C(N)=O)c1 + hydrogen chloride, Cl", "delta_h_kj_per_mol": -117, "delta_g_kj_per_mol": -114, "log10_k": 20.1}
{"reaction": "N#CCNS(=O)(=O)c1cccc(C(N)=O)c1 + water, O -> NC(=O)CNS(=O)(=O)c1cccc(C(N)=O)c1", "delta_h_kj_per_mol": -97, "delta_g_kj_per_mol": -48, "log10_k": 8.5}
{"reaction": "CC(=O)COC(=O)NC[N+](=O)[O-] + chlorine, ClCl -> CC(=O)COC(=O)NC(Cl)[N+](=O)[O-] + hydrogen chloride, Cl", "delta_h_kj_per_mol": -96, "delta_g_kj_per_mol": -95, "log10_k": 16.6}
{"reaction": "CC(=O)COC(=O)NC[N+](=O)[O-] + chlorine, ClCl -> CC(=O)C(Cl)OC(=O)NC[N+](=O)[O-] + hydrogen chloride, Cl", "delta_h_kj_per_mol": -109, "delta_g_kj_per_mol": -108, "log10_k": 18.9}
{"reaction": "O=C(O)CCC(O)C(=O)O -> O=C(O)CCC(=O)C(=O)O + hydrogen, [H][H]", "delta_h_kj_per_mol": 80, "delta_g_kj_per_mol": 44, "log10_k": -7.8}
{"reaction": "O=C(O)CCC(O)C(=O)O -> CCC(O)C(=O)O + carbon dioxide, O=C=O", "delta_h_kj_per_mol": -26, "delta_g_kj_per_mol": -71, "log10_k": 12.4}